**Conformers (calculated, gas phase, atoms numbered as in the SMILES, hydrogens last, from a machine-learned potential, ±0.004 eV)**

Cc1ccc(Cl)c(NC(=O)c2nc(S(=O)(=O)c3nnno3)co2)c1

conformer: shape | ΔE (eV)
1: C5-C7-N8-C9 179°; C7-N8-C9-O10 -1°; N8-C9-C11-N12 0°; N12-C13-S14-O15 175°; C13-S14-C17-N18 -12° | 0.000
2: C5-C7-N8-C9 -178°; C7-N8-C9-O10 -1°; N8-C9-C11-N12 2°; N12-C13-S14-O15 176°; C13-S14-C17-N18 -13° | 0.000
3: C5-C7-N8-C9 177°; C7-N8-C9-O10 0°; N8-C9-C11-N12 -1°; N12-C13-S14-O15 174°; C13-S14-C17-N18 -13° | 0.001
4: C5-C7-N8-C9 -177°; C7-N8-C9-O10 -1°; N8-C9-C11-N12 0°; N12-C13-S14-O15 -177°; C13-S14-C17-N18 126° | 0.050

C=CO[C@@H](/C=C/[Si](C)(C)C)c1cccs1

1: C1-C2-O3-C4 2°; C2-O3-C4-C5 162°; O3-C4-C5-C6 136°; C5-C6-Si7-C8 2°; O3-C4-C11-C12 142° | 0.000
2: C1-C2-O3-C4 -7°; C2-O3-C4-C5 81°; O3-C4-C5-C6 7°; C5-C6-Si7-C8 0°; O3-C4-C11-C12 103° | 0.016
3: C1-C2-O3-C4 -7°; C2-O3-C4-C5 82°; O3-C4-C5-C6 7°; C5-C6-Si7-C8 118°; O3-C4-C11-C12 104° | 0.016
4: C1-C2-O3-C4 4°; C2-O3-C4-C5 163°; O3-C4-C5-C6 -129°; C5-C6-Si7-C8 120°; O3-C4-C11-C12 -24° | 0.025
5: C1-C2-O3-C4 -176°; C2-O3-C4-C5 169°; O3-C4-C5-C6 140°; C5-C6-Si7-C8 2°; O3-C4-C11-C12 134° | 0.052

C=CO[C@@H](/C=C\[Si](C)(C)C)c1cccs1

1: C1-C2-O3-C4 4°; C2-O3-C4-C5 164°; O3-C4-C5-C6 -118°; C5-C6-Si7-C8 -65°; O3-C4-C11-C12 -34° | 0.000
2: C1-C2-O3-C4 -2°; C2-O3-C4-C5 73°; O3-C4-C5-C6 -169°; C5-C6-Si7-C8 38°; O3-C4-C11-C12 96° | 0.009
3: C1-C2-O3-C4 2°; C2-O3-C4-C5 164°; O3-C4-C5-C6 -142°; C5-C6-Si7-C8 147°; O3-C4-C11-C12 143° | 0.017
4: C1-C2-O3-C4 179°; C2-O3-C4-C5 174°; O3-C4-C5-C6 7°; C5-C6-Si7-C8 59°; O3-C4-C11-C12 118° | 0.019